Computed positions (Å), relaxed molecules. Atoms in no particular order

Positions:
H1 -0.758 -0.687 -1.921
S2 -0.690 1.774 1.812
H3 -0.907 -1.043 1.136
H4 0.265 3.705 2.601
O5 0.479 1.225 -0.491
H6 1.474 2.691 1.755
O7 -0.392 0.956 2.950
C8 0.467 3.097 1.722
H9 -2.138 -0.221 0.196
H10 2.275 -2.907 -1.972
C11 -0.303 0.796 0.311
C12 1.259 -2.555 -2.133
C13 -1.079 -0.486 0.214
H14 0.296 3.660 0.810
F15 0.451 -3.610 -2.400
O16 1.415 -1.710 0.070
O17 -2.016 2.287 1.618
H18 -1.354 -2.138 -1.148
F19 1.226 -1.733 -3.207
C20 -0.688 -1.285 -1.012
C21 0.718 -1.816 -0.909

Bonds of each atom but hydrogen, with their lengths:
S2: O7 1.433, C8 1.760, C11 1.833, O17 1.435
O5: C11 1.199
O7: S2 1.433
C8: S2 1.760, H4 1.088, H6 1.086, H14 1.085
C11: S2 1.833, O5 1.199, C13 1.502
C12: H10 1.087, F15 1.355, F19 1.353, C21 1.529
C13: H3 1.091, H9 1.092, C11 1.502, C20 1.515
F15: C12 1.355
O16: C21 1.206
O17: S2 1.435
F19: C12 1.353
C20: H1 1.090, C13 1.515, H18 1.091, C21 1.506
C21: C12 1.529, O16 1.206, C20 1.506

Double bonds: S2=O7, S2=O17, O5=C11, O16=C21

SMILES: CS(=O)(=O)C(=O)CCC(=O)C(F)F

Atoms in the order of the SMILES: C8, S2, O17, O7, C11, O5, C13, C20, C21, O16, C12, F15, F19


Positions:
H1 -1.060 1.399 -0.682
C2 1.286 -1.306 2.820
H3 -0.236 -0.720 -3.608
H4 1.229 -0.341 0.325
C5 0.351 -0.187 2.942
H6 -1.398 0.566 -3.239
H7 -2.001 -0.835 -1.253
C8 -0.306 0.618 -0.806
C9 -0.953 -0.627 -1.459
H10 1.013 1.358 0.719
C11 -0.584 -0.037 -2.838
C12 0.475 0.436 0.477
H13 -0.328 -0.404 3.765
H14 0.600 1.867 -2.470
H15 -0.984 -0.853 1.392
N16 2.013 -2.197 2.694
H17 0.921 0.702 3.212
H18 -1.154 0.839 1.825
H19 -0.362 -1.519 -1.243
H20 1.435 0.348 -2.089
C21 -0.423 0.050 1.643
C22 0.465 0.844 -2.126

Bonds of each atom but hydrogen, with their lengths:
C2: C5 1.463, N16 1.157
C5: C2 1.463, H13 1.089, H17 1.090, C21 1.531
C8: H1 1.093, C9 1.548, C12 1.513, C22 1.545
C9: H7 1.088, C8 1.548, C11 1.545, H19 1.092
C11: H3 1.087, H6 1.089, C9 1.545, C22 1.544
C12: H4 1.093, C8 1.513, H10 1.095, C21 1.521
N16: C2 1.157
C21: C5 1.531, C12 1.521, H15 1.092, H18 1.091
C22: C8 1.545, C11 1.544, H14 1.088, H20 1.090

Triple bond: C2#N16

SMILES: N#CCCCC1CCC1

Atoms in the order of the SMILES: N16, C2, C5, C21, C12, C8, C9, C11, C22


Positions:
O1 0.664 1.118 -2.045
H2 3.636 2.480 -0.767
H3 -3.702 -2.473 2.327
C4 -3.234 -1.791 0.346
O5 2.406 1.273 0.310
C6 -2.234 -1.343 -0.520
C7 2.085 -0.036 0.418
C8 -1.612 -2.023 2.104
C9 -0.925 -1.247 -0.073
H10 0.844 -1.611 2.821
H11 0.118 3.856 -1.854
C12 2.967 1.641 -0.931
H13 0.656 3.279 -0.252
O14 2.442 -0.902 -0.328
C15 -4.590 -1.886 -0.112
H16 -2.483 -1.075 -1.536
S17 1.659 2.149 -2.049
H18 -0.161 -0.897 -0.753
N19 -5.686 -1.960 -0.478
H20 1.454 -2.206 1.258
H21 -1.371 -2.274 3.127
O22 2.302 2.552 -3.262
H23 3.476 0.812 -1.419
C24 0.806 -1.479 1.743
H25 1.714 4.358 -1.229
C26 0.974 3.563 -1.251
C27 -0.608 -1.583 1.245
O28 1.330 -0.158 1.500
C29 -2.923 -2.135 1.661

Bonds of each atom but hydrogen, with their lengths:
O1: S17 1.433
C4: C6 1.397, C15 1.434, C29 1.394
O5: C7 1.352, C12 1.411
C6: C4 1.397, C9 1.387, H16 1.080
C7: O5 1.352, O14 1.197, O28 1.325
C8: H21 1.081, C27 1.393, C29 1.388
C9: C6 1.387, H18 1.081, C27 1.397
C12: H2 1.086, O5 1.411, S17 1.794, H23 1.088
O14: C7 1.197
C15: C4 1.434, N19 1.158
S17: O1 1.433, C12 1.794, O22 1.431, C26 1.762
N19: C15 1.158
O22: S17 1.431
C24: H10 1.087, H20 1.088, C27 1.503, O28 1.442
C26: H11 1.087, H13 1.086, S17 1.762, H25 1.086
C27: C8 1.393, C9 1.397, C24 1.503
O28: C7 1.325, C24 1.442
C29: H3 1.079, C4 1.394, C8 1.388

Double bonds: O1=S17, C7=O14, S17=O22
Triple bond: C15#N19
Aromatic bonds: C4:C6, C4:C29, C6:C9, C8:C27, C8:C29, C9:C27

SMILES: CS(=O)(=O)COC(=O)OCc1ccc(C#N)cc1

Atoms in the order of the SMILES: C26, S17, O22, O1, C12, O5, C7, O14, O28, C24, C27, C8, C29, C4, C15, N19, C6, C9


Positions:
C1 -0.304 0.198 -0.604
H2 -0.483 -0.721 2.779
C3 -1.264 0.957 -1.149
C4 2.092 -0.457 -0.586
H5 1.214 0.776 -2.033
O6 -1.870 -0.519 1.180
C7 1.058 0.193 -1.133
H8 -0.613 0.962 2.037
H9 -2.265 0.951 -0.747
H10 -1.046 1.591 -1.997
H11 1.986 -1.042 0.317
C12 -0.716 -0.109 1.917
C13 -0.594 -0.669 0.567
H14 -0.270 -1.701 0.481
H15 3.075 -0.410 -1.030

Bonds of each atom but hydrogen, with their lengths:
C1: C3 1.340, C7 1.461, C13 1.486
C3: C1 1.340, H9 1.079, H10 1.081
C4: C7 1.338, H11 1.081, H15 1.080
O6: C12 1.429, C13 1.424
C7: C1 1.461, C4 1.338, H5 1.084
C12: H2 1.083, O6 1.429, H8 1.083, C13 1.467
C13: C1 1.486, O6 1.424, C12 1.467, H14 1.085

Double bonds: C1=C3, C4=C7

SMILES: C=CC(=C)[C@H]1CO1

Atoms in the order of the SMILES: C4, C7, C1, C3, C13, C12, O6


Positions:
C1 0.646 0.111 -0.486
H2 -2.232 0.829 -1.345
H3 -1.903 -0.990 1.447
H4 -0.599 -3.079 1.288
O5 -0.404 3.769 -1.415
C6 -0.246 -2.187 0.787
H7 -0.240 2.655 1.732
C8 0.940 -2.234 0.060
C9 -1.364 1.418 0.308
C10 -0.554 2.616 0.699
H11 -2.158 1.268 1.047
O12 -1.981 1.675 -0.968
H13 2.589 -3.454 0.687
C14 1.756 -3.493 -0.015
H15 -1.019 3.064 -1.666
C16 -0.982 -1.007 0.877
H17 1.000 1.009 -0.972
C18 -0.150 3.612 -0.097
C19 -0.543 0.151 0.246
H20 0.455 4.417 0.296
H21 2.290 -1.085 -1.152
H22 1.154 -4.364 0.233
H23 2.171 -3.634 -1.011
C24 1.371 -1.067 -0.580

Bonds of each atom but hydrogen, with their lengths:
C1: H17 1.081, C19 1.397, C24 1.386
O5: H15 0.969, C18 1.351
C6: H4 1.082, C8 1.392, C16 1.394
C8: C6 1.392, C14 1.502, C24 1.399
C9: C10 1.498, H11 1.095, O12 1.440, C19 1.511
C10: H7 1.080, C9 1.498, C18 1.337
O12: H2 0.960, C9 1.440
C14: C8 1.502, H13 1.090, H22 1.087, H23 1.088
C16: H3 1.083, C6 1.394, C19 1.390
C18: O5 1.351, C10 1.337, H20 1.081
C19: C1 1.397, C9 1.511, C16 1.390
C24: C1 1.386, C8 1.399, H21 1.083

Double bond: C10=C18
Aromatic bonds: C1:C19, C1:C24, C6:C8, C6:C16, C8:C24, C16:C19

SMILES: Cc1ccc([C@H](O)/C=C\O)cc1

Atoms in the order of the SMILES: C14, C8, C6, C16, C19, C9, O12, C10, C18, O5, C1, C24


Positions:
H1 3.523 1.840 -0.329
H2 -1.781 -0.104 2.146
H3 2.009 3.802 0.027
C4 0.265 2.539 0.063
H5 -0.444 3.341 0.198
H6 0.496 -1.162 -2.602
H7 1.454 -3.183 -0.522
O8 -2.558 0.085 -0.595
H9 -0.134 -1.696 1.630
H10 -0.550 -2.988 0.513
H11 2.209 -2.011 0.569
H12 -1.542 -1.547 0.545
N13 2.011 0.460 -0.337
H14 -1.147 -0.993 -1.954
O15 -2.480 2.496 -0.079
C16 0.708 0.168 -0.240
H17 -1.781 1.664 2.440
C18 2.452 1.712 -0.238
H19 2.398 -1.832 -1.170
C20 0.402 -1.323 -0.444
H21 -3.303 0.825 2.025
C22 1.704 -2.130 -0.389
C23 -0.522 -1.905 0.631
C24 1.620 2.797 -0.039
H25 -0.373 -2.580 -2.012
C26 -0.213 1.231 -0.031
S27 -1.995 1.167 0.155
C28 -0.202 -1.516 -1.842
C29 -2.225 0.848 1.878

Bonds of each atom but hydrogen, with their lengths:
C4: H5 1.079, C24 1.383, C26 1.396
O8: S27 1.432
N13: C16 1.339, C18 1.331
O15: S27 1.434
C16: N13 1.339, C20 1.536, C26 1.422
C18: H1 1.082, N13 1.331, C24 1.382
C20: C16 1.536, C22 1.533, C23 1.532, C28 1.535
C22: H7 1.090, H11 1.089, H19 1.086, C20 1.533
C23: H9 1.092, H10 1.090, H12 1.084, C20 1.532
C24: H3 1.080, C4 1.383, C18 1.382
C26: C4 1.396, C16 1.422, S27 1.793
S27: O8 1.432, O15 1.434, C26 1.793, C29 1.767
C28: H6 1.091, H14 1.086, C20 1.535, H25 1.091
C29: H2 1.084, H17 1.086, H21 1.088, S27 1.767

Double bonds: O8=S27, O15=S27
Aromatic bonds: C4:C24, C4:C26, N13:C16, N13:C18, C16:C26, C18:C24

SMILES: CC(C)(C)c1ncccc1S(C)(=O)=O

Atoms in the order of the SMILES: C22, C20, C23, C28, C16, N13, C18, C24, C4, C26, S27, C29, O8, O15